**Calculated geometry (isolated molecules, Å, at the energy minimum)**

36
C13H19O3P
H 2.624 1.747 -1.762
O -0.279 -1.732 -1.351
C -0.046 -1.636 -0.032
O 1.000 -1.332 0.472
H -0.901 2.335 4.985
H 1.291 0.371 -3.437
H 1.071 -3.349 -2.914
C -0.947 1.447 4.372
C -0.963 -0.956 4.170
C -1.102 0.415 2.187
C -0.902 0.183 4.956
H 1.984 2.492 -0.283
C -1.046 1.552 2.992
O -1.131 -2.025 2.106
H -0.930 -1.944 4.605
C 1.942 1.609 -0.921
H -1.633 -2.974 0.415
H -1.143 0.537 1.114
C 0.034 2.795 -2.602
H 1.670 -2.112 -4.026
P 0.213 1.356 -1.477
H 0.858 2.864 -3.314
H 1.713 -1.313 -1.657
H -0.821 0.084 6.029
H 2.256 0.752 -0.326
H -0.000 3.710 -2.013
C 0.792 -1.326 -2.237
H -0.904 2.716 -3.151
C -1.315 -1.980 0.721
C 0.479 0.062 -2.772
H -0.436 0.010 -3.369
C 0.869 -2.365 -3.333
C -1.065 -0.839 2.785
H -2.094 -1.271 0.428
H -1.072 2.525 2.522
H -0.068 -2.405 -3.885
SMILES: C[C@@H](CP(C)C)OC(=O)COc1ccccc1